Calculated bond strengths (gas phase, 298.15 K, some bonds left out, machine-learned potential, ±0.5 kcal/mol)

**COP(C)(=O)OCBr**

| bond | radicals formed | bond dissociation enthalpy (kcal/mol) |
| --- | --- | --- |
| C-O | [CH3] + CP([O])(=O)OCBr | 93.2 |
| O-P | C[O] + C[P](=O)OCBr | 111.2 |
| C-P | CO[P](=O)OCBr + [CH3] | 95.5 |
| O-P | CO[P](C)=O + [O]CBr | 108.3 |
| C-O | COP(C)([O])=O + [CH2]Br | 90.9 |
| C-Br | [CH2]OP(C)(=O)OC + [Br] | 69.4 |
| C-H | [CH2]OP(C)(=O)OCBr + [H] | 100.1 |
| C-H | [CH2]P(=O)(OC)OCBr + [H] | 104.0 |
| C-H | COP(C)(=O)O[CH]Br + [H] | 99.5 |

**CCc1cncc(S(C)(=O)=O)c1**

| bond | radicals formed | bond dissociation enthalpy (kcal/mol) |
| --- | --- | --- |
| C-C | [CH3] + [CH2]c1cncc(S(C)(=O)=O)c1 | 78.4 |
| C-C | [CH2]C + CS(=O)(=O)c1c[c]cnc1 | 104.0 |
| C-S | CCc1c[c]cnc1 + C[S](=O)=O | 82.1 |
| C-S | CCc1cncc([S](=O)=O)c1 + [CH3] | 72.0 |
| C-H | [CH2]Cc1cncc(S(C)(=O)=O)c1 + [H] | 101.9 |
| C-H | C[CH]c1cncc(S(C)(=O)=O)c1 + [H] | 87.5 |
| C-H | CCc1[c]ncc(S(C)(=O)=O)c1 + [H] | 107.3 |
| C-H | CCc1cn[c]c(S(C)(=O)=O)c1 + [H] | 108.4 |
| C-H | [CH2]S(=O)(=O)c1cncc(CC)c1 + [H] | 104.4 |
| C-H | CCc1[c]c(S(C)(=O)=O)cnc1 + [H] | 113.5 |

**CC(=O)NC1CCCC(C(C)(C)C)O1**

| bond | radicals formed | bond dissociation enthalpy (kcal/mol) |
| --- | --- | --- |
| C-C | [CH3] + CC(C)(C)C1CCCC(N[C]=O)O1 | 88.3 |
| C-N | C[C]=O + CC(C)(C)C1CCCC([NH])O1 | 95.6 |
| C-N | CC([NH])=O + CC(C)(C)C1CCC[CH]O1 | 96.9 |
| C-C | CC(=O)NC1CCC[CH]O1 + C[C](C)C | 85.6 |
| C-C | C[C](C)C1CCCC(NC(C)=O)O1 + [CH3] | 88.0 |
| C-H | [CH2]C(=O)NC1CCCC(C(C)(C)C)O1 + [H] | 99.1 |
| N-H | CC(=O)[N]C1CCCC(C(C)(C)C)O1 + [H] | 109.8 |
| C-H | CC(=O)N[C]1CCCC(C(C)(C)C)O1 + [H] | 94.1 |
| C-H | CC(=O)NC1[CH]CCC(C(C)(C)C)O1 + [H] | 100.9 |
| C-H | CC(=O)NC1C[CH]CC(C(C)(C)C)O1 + [H] | 98.9 |
| C-H | CC(=O)NC1CC[CH]C(C(C)(C)C)O1 + [H] | 100.1 |
| C-H | CC(=O)NC1CCC[C](C(C)(C)C)O1 + [H] | 95.6 |
| C-H | [CH2]C(C)(C)C1CCCC(NC(C)=O)O1 + [H] | 102.5 |

**O=Cc1cnc(S)cn1**

| bond | radicals formed | bond dissociation enthalpy (kcal/mol) |
| --- | --- | --- |
| C-C | [CH]=O + Sc1cn[c]cn1 | 94.6 |
| C-S | O=Cc1cn[c]cn1 + [SH] | 85.7 |
| C-H | O=[C]c1cnc(S)cn1 + [H] | 93.1 |
| C-H | O=Cc1[c]nc(S)cn1 + [H] | 109.7 |
| S-H | O=Cc1cnc([S])cn1 + [H] | 87.0 |
| C-H | O=Cc1cnc(S)[c]n1 + [H] | 107.8 |

**CC(C)C(=C=O)Cc1ccc(F)cc1**

| bond | radicals formed | bond dissociation enthalpy (kcal/mol) |
| --- | --- | --- |
| C-C | [CH3] + C[CH]C(=C=O)Cc1ccc(F)cc1 | 78.6 |
| C-C | C[CH]C + O=C=[C]Cc1ccc(F)cc1 | 89.7 |
| C-C | CC(C)[C]=C=O + [CH2]c1ccc(F)cc1 | 78.2 |
| C-C | [CH2]C(=C=O)C(C)C + Fc1cc[c]cc1 | 92.5 |
| C-F | CC(C)C(=C=O)Cc1cc[c]cc1 + [F] | 126.5 |
| C-H | [CH2]C(C)C(=C=O)Cc1ccc(F)cc1 + [H] | 102.1 |
| C-H | C[C](C)C(=C=O)Cc1ccc(F)cc1 + [H] | 88.3 |
| C-H | CC(C)C(=C=O)[CH]c1ccc(F)cc1 + [H] | 81.8 |
| C-H | CC(C)C(=C=O)Cc1[c]cc(F)cc1 + [H] | 113.3 |
| C-H | CC(C)C(=C=O)Cc1c[c]c(F)cc1 + [H] | 114.9 |

**CC#Cc1ccc(C(=O)OC)cc1**

| bond | radicals formed | bond dissociation enthalpy (kcal/mol) |
| --- | --- | --- |
| C-C | [CH3] + [C]#Cc1ccc(C(=O)OC)cc1 | 124.4 |
| C-C | [C]#CC + COC(=O)c1cc[c]cc1 | 139.7 |
| C-C | CC#Cc1cc[c]cc1 + CO[C]=O | 108.2 |
| C-O | CC#Cc1ccc([C]=O)cc1 + C[O] | 100.6 |
| C-O | CC#Cc1ccc(C([O])=O)cc1 + [CH3] | 87.6 |
| C-H | [CH2]C#Cc1ccc(C(=O)OC)cc1 + [H] | 88.3 |
| C-H | CC#Cc1[c]cc(C(=O)OC)cc1 + [H] | 114.0 |
| C-H | CC#Cc1c[c]c(C(=O)OC)cc1 + [H] | 113.7 |
| C-H | [CH2]OC(=O)c1ccc(C#CC)cc1 + [H] | 99.2 |

**CN(C)C(=O)CCCO**

| bond | radicals formed | bond dissociation enthalpy (kcal/mol) |
| --- | --- | --- |
| C-N | C[N]C + O=[C]CCCO | 91.8 |
| C-C | CN(C)[C]=O + [CH2]CCO | 87.6 |
| C-C | [CH2]C(=O)N(C)C + [CH2]CO | 89.1 |
| C-C | [CH2]CC(=O)N(C)C + [CH2]O | 89.0 |
| C-O | [CH2]CCC(=O)N(C)C + [OH] | 96.6 |
| C-H | [CH2]N(C)C(=O)CCCO + [H] | 92.6 |
| C-H | CN(C)C(=O)[CH]CCO + [H] | 97.7 |
| C-H | CN(C)C(=O)C[CH]CO + [H] | 99.2 |
| C-H | CN(C)C(=O)CC[CH]O + [H] | 92.1 |
| O-H | CN(C)C(=O)CCC[O] + [H] | 105.4 |

**COCNC(=O)OCNC(C)=O**

| bond | radicals formed | bond dissociation enthalpy (kcal/mol) |
| --- | --- | --- |
| C-O | [CH3] + CC(=O)NCOC(=O)NC[O] | 84.8 |
| C-O | C[O] + [CH2]NC(=O)OCNC(C)=O | 83.5 |
| C-N | [CH2]OC + CC(=O)NCOC([NH])=O | 98.0 |
| C-N | COC[NH] + CC(=O)NCO[C]=O | 104.0 |
| C-O | COCN[C]=O + CC(=O)NC[O] | 101.3 |
| C-O | COCNC([O])=O + [CH2]NC(C)=O | 87.6 |
| C-N | [CH2]OC(=O)NCOC + CC([NH])=O | 99.6 |
| C-N | COCNC(=O)OC[NH] + C[C]=O | 98.6 |
| C-C | COCNC(=O)OCN[C]=O + [CH3] | 89.2 |
| C-H | [CH2]OCNC(=O)OCNC(C)=O + [H] | 96.9 |
| C-H | CO[CH]NC(=O)OCNC(C)=O + [H] | 95.7 |
| N-H | COC[N]C(=O)OCNC(C)=O + [H] | 110.5 |
| C-H | COCNC(=O)O[CH]NC(C)=O + [H] | 98.4 |
| N-H | COCNC(=O)OC[N]C(C)=O + [H] | 111.7 |
| C-H | [CH2]C(=O)NCOC(=O)NCOC + [H] | 98.4 |